Bond dissociation enthalpies, calculated (isolated molecules, 298.15 K, machine-learned potential, ±2 kJ/mol)

**CC(=O)CC(=O)C(=O)C[N+](=O)[O-]**

{"bond": "C-H", "radicals_formed": "CC(=O)CC(=O)C(=O)[CH][N+](=O)[O-] + [H]", "bond_dissociation_enthalpy_kj_per_mol": 407}
{"bond": "C-H", "radicals_formed": "[CH2]C(=O)CC(=O)C(=O)C[N+](=O)[O-] + [H]", "bond_dissociation_enthalpy_kj_per_mol": 406}
{"bond": "C-H", "radicals_formed": "CC(=O)[CH]C(=O)C(=O)C[N+](=O)[O-] + [H]", "bond_dissociation_enthalpy_kj_per_mol": 387}
{"bond": "C-C", "radicals_formed": "[CH3] + O=[C]CC(=O)C(=O)C[N+](=O)[O-]", "bond_dissociation_enthalpy_kj_per_mol": 363}
{"bond": "C-C", "radicals_formed": "CC(=O)CC(=O)[C]=O + [CH2][N+](=O)[O-]", "bond_dissociation_enthalpy_kj_per_mol": 329}
{"bond": "C-C", "radicals_formed": "[CH2]C(C)=O + O=[C]C(=O)C[N+](=O)[O-]", "bond_dissociation_enthalpy_kj_per_mol": 324}
{"bond": "C-C", "radicals_formed": "C[C]=O + [CH2]C(=O)C(=O)C[N+](=O)[O-]", "bond_dissociation_enthalpy_kj_per_mol": 318}
{"bond": "C-C", "radicals_formed": "CC(=O)C[C]=O + O=[C]C[N+](=O)[O-]", "bond_dissociation_enthalpy_kj_per_mol": 317}
{"bond": "C-N", "radicals_formed": "[CH2]C(=O)C(=O)CC(C)=O + O=[N+][O-]", "bond_dissociation_enthalpy_kj_per_mol": 206}

**CC(=O)CCC(=O)C(=O)CC(F)(F)F**

{"bond": "C-F", "radicals_formed": "CC(=O)CCC(=O)C(=O)C[C](F)F + [F]", "bond_dissociation_enthalpy_kj_per_mol": 531}
{"bond": "C-H", "radicals_formed": "CC(=O)CCC(=O)C(=O)[CH]C(F)(F)F + [H]", "bond_dissociation_enthalpy_kj_per_mol": 411}
{"bond": "C-H", "radicals_formed": "[CH2]C(=O)CCC(=O)C(=O)CC(F)(F)F + [H]", "bond_dissociation_enthalpy_kj_per_mol": 405}
{"bond": "C-H", "radicals_formed": "CC(=O)C[CH]C(=O)C(=O)CC(F)(F)F + [H]", "bond_dissociation_enthalpy_kj_per_mol": 390}
{"bond": "C-H", "radicals_formed": "CC(=O)[CH]CC(=O)C(=O)CC(F)(F)F + [H]", "bond_dissociation_enthalpy_kj_per_mol": 386}
{"bond": "C-C", "radicals_formed": "[CH2]C(=O)C(=O)CCC(C)=O + F[C](F)F", "bond_dissociation_enthalpy_kj_per_mol": 381}
{"bond": "C-C", "radicals_formed": "[CH2]CC(C)=O + O=[C]C(=O)CC(F)(F)F", "bond_dissociation_enthalpy_kj_per_mol": 370}
{"bond": "C-C", "radicals_formed": "[CH3] + O=[C]CCC(=O)C(=O)CC(F)(F)F", "bond_dissociation_enthalpy_kj_per_mol": 366}
{"bond": "C-C", "radicals_formed": "C[C]=O + [CH2]CC(=O)C(=O)CC(F)(F)F", "bond_dissociation_enthalpy_kj_per_mol": 362}
{"bond": "C-C", "radicals_formed": "CC(=O)CCC(=O)[C]=O + [CH2]C(F)(F)F", "bond_dissociation_enthalpy_kj_per_mol": 353}
{"bond": "C-C", "radicals_formed": "[CH2]C(C)=O + [CH2]C(=O)C(=O)CC(F)(F)F", "bond_dissociation_enthalpy_kj_per_mol": 334}
{"bond": "C-C", "radicals_formed": "CC(=O)CC[C]=O + O=[C]CC(F)(F)F", "bond_dissociation_enthalpy_kj_per_mol": 318}